# Calculated conformers of C=Cc1cccc(COC(C)=O)c1 (isolated molecules, atoms numbered as in the SMILES, hydrogens last, ±0.4 kJ/mol)

conformer: shape, relative energy (kJ/mol)
1: C1-C2-C3-C4 -166°; C6-C7-C8-O9 85°; C7-C8-O9-C10 85°; C8-O9-C10-C11 -177°, 0.00
2: C1-C2-C3-C4 5°; C6-C7-C8-O9 -96°; C7-C8-O9-C10 85°; C8-O9-C10-C11 -177°, 0.98
3: C1-C2-C3-C4 5°; C6-C7-C8-O9 98°; C7-C8-O9-C10 -84°; C8-O9-C10-C11 176°, 0.99
4: C1-C2-C3-C4 -170°; C6-C7-C8-O9 99°; C7-C8-O9-C10 -85°; C8-O9-C10-C11 177°, 1.04